**Computed enthalpies of homolysis (isolated molecules, 298.15 K, some bonds left out, ±2 kJ/mol)**

CC(C)c1cnn(C)n1:

{"bond": "C-C", "radicals_formed": "[CH3] (methyl radical) + C[CH]c1cnn(C)n1", "enthalpy_of_homolysis_kj_per_mol": 328.8}
{"bond": "C-C", "radicals_formed": "C[CH]C (isopropyl radical) + Cn1n[c]cn1", "enthalpy_of_homolysis_kj_per_mol": 456.4}
{"bond": "C-N", "radicals_formed": "CC(C)C1=N[N]N=C1 + [CH3] (methyl radical)", "enthalpy_of_homolysis_kj_per_mol": 399.0}
{"bond": "C-H", "radicals_formed": "[CH2]C(C)c1cnn(C)n1 + [H] (hydrogen atom)", "enthalpy_of_homolysis_kj_per_mol": 426.3}
{"bond": "C-H", "radicals_formed": "C[C](C)c1cnn(C)n1 + [H] (hydrogen atom)", "enthalpy_of_homolysis_kj_per_mol": 365.3}
{"bond": "C-H", "radicals_formed": "CC(C)c1[c]nn(C)n1 + [H] (hydrogen atom)", "enthalpy_of_homolysis_kj_per_mol": 498.9}
{"bond": "C-H", "radicals_formed": "[CH2]n1ncc(C(C)C)n1 + [H] (hydrogen atom)", "enthalpy_of_homolysis_kj_per_mol": 393.7}

CC(C)c1cnncn1:

{"bond": "C-C", "radicals_formed": "[CH3] (methyl radical) + C[CH]c1cnncn1", "enthalpy_of_homolysis_kj_per_mol": 320.8}
{"bond": "C-C", "radicals_formed": "C[CH]C (isopropyl radical) + [c]1cnncn1", "enthalpy_of_homolysis_kj_per_mol": 407.7}
{"bond": "C-H", "radicals_formed": "[CH2]C(C)c1cnncn1 + [H] (hydrogen atom)", "enthalpy_of_homolysis_kj_per_mol": 428.4}
{"bond": "C-H", "radicals_formed": "CC(C)c1[c]nncn1 + [H] (hydrogen atom)", "enthalpy_of_homolysis_kj_per_mol": 451.9}
{"bond": "C-H", "radicals_formed": "CC(C)c1cnn[c]n1 + [H] (hydrogen atom)", "enthalpy_of_homolysis_kj_per_mol": 459.0}